**Calculated conformers (gas phase, atoms numbered as in the SMILES, hydrogens last, from a machine-learned potential, ±0.4 kJ/mol)**

**COC(=O)c1ccnc(C(C)C)c1**

conformer: shape, energy above the lowest (kJ/mol)
- 1: C1-O2-C3-O4 0°; O2-C3-C5-C6 -1°; N8-C9-C10-C11 61°, 0.0
- 2: C1-O2-C3-O4 0°; O2-C3-C5-C6 180°; N8-C9-C10-C11 62°, 0.2
- 3: C1-O2-C3-O4 0°; O2-C3-C5-C6 0°; N8-C9-C10-C11 -118°, 2.9
- 4: C1-O2-C3-O4 0°; O2-C3-C5-C6 -180°; N8-C9-C10-C11 118°, 3.3

**COC(=O)c1ccnc(C(N)=O)c1**

- 1: C1-O2-C3-O4 0°; O2-C3-C5-C6 179°; N8-C9-C10-N11 0°; C9-C10-N11-H19 -1°, 0.0
- 2: C1-O2-C3-O4 0°; O2-C3-C5-C6 0°; N8-C9-C10-N11 -1°; C9-C10-N11-H19 179°, 2.6

**COC(=O)c1ccnc(C2CC2)c1**

- 1: C1-O2-C3-O4 0°; O2-C3-C5-C6 3°; N8-C9-C10-C11 35°, 0.0
- 2: C1-O2-C3-O4 0°; O2-C3-C5-C6 -177°; N8-C9-C10-C11 -34°, 0.2
- 3: C1-O2-C3-O4 0°; O2-C3-C5-C6 0°; N8-C9-C10-C11 145°, 6.5
- 4: C1-O2-C3-O4 0°; O2-C3-C5-C6 -180°; N8-C9-C10-C11 145°, 7.1

**COC(=O)c1ccnc(N)c1**

- 1: C1-O2-C3-O4 0°; O2-C3-C5-C6 -1°; N8-C9-N10-H17 -156°, 0.0
- 2: C1-O2-C3-O4 -1°; O2-C3-C5-C6 -178°; N8-C9-N10-H17 -18°, 0.9

**COC(=O)c1ccnc(NC(C)=O)c1**

- 1: C1-O2-C3-O4 0°; O2-C3-C5-C6 -180°; N8-C9-N10-C11 180°; C9-N10-C11-C12 -179°, 0.0
- 2: C1-O2-C3-O4 0°; O2-C3-C5-C6 0°; N8-C9-N10-C11 180°; C9-N10-C11-C12 -178°, 2.7
- 3: C1-O2-C3-O4 0°; O2-C3-C5-C6 0°; N8-C9-N10-C11 0°; C9-N10-C11-C12 1°, 15.2
- 4: C1-O2-C3-O4 0°; O2-C3-C5-C6 180°; N8-C9-N10-C11 -1°; C9-N10-C11-C12 0°, 15.5
- 5: C1-O2-C3-O4 0°; O2-C3-C5-C6 0°; N8-C9-N10-C11 179°; C9-N10-C11-C12 0°, 17.9

**COC(=O)c1ccnc(OC)c1**

- 1: C1-O2-C3-O4 0°; O2-C3-C5-C6 180°; N8-C9-O10-C11 0°, 0.0
- 2: C1-O2-C3-O4 0°; O2-C3-C5-C6 0°; N8-C9-O10-C11 0°, 0.6